Vibrations (computed, isolated molecules, harmonic)

FC(F)N[C@@H]1CCC[C@H](Cl)CC1, C8H14ClF2N:

Harmonic vibrations (cm^-1): 37, 57, 81, 102, 152, 212, 250, 285, 309, 329, 381, 388, 438, 487, 518, 545, 570, 648, 709, 748, 790, 822, 864, 897, 910, 964, 1001, 1019, 1023, 1029, 1072, 1085, 1128, 1158, 1175, 1188, 1225, 1231, 1248, 1279, 1288, 1312, 1350, 1360, 1368, 1372, 1392, 1396, 1406, 1411, 1428, 1444, 1479, 1488, 1494, 1496, 1509, 1515, 3013, 3018, 3021, 3028, 3049, 3057, 3061, 3087, 3092, 3097, 3102, 3114, 3134, 3583
Zero-point energy: 582.1 kJ/mol
Entropy at 298.15 K (vibrations below 60 cm^-1 counted as 60): 453.2 J/(mol K)
Rotational constants (GHz): 1.643, 0.403, 0.366

FC(F)NCOc1ccc(C(F)(F)F)cc1, C9H8F5NO:

Harmonic vibrations (cm^-1): 3, 21, 42, 54, 75, 125, 150, 202, 235, 302, 335, 365, 406, 420, 425, 487, 493, 517, 565, 584, 601, 612, 640, 666, 722, 749, 756, 825, 830, 854, 963, 986, 998, 1020, 1029, 1069, 1095, 1132, 1144, 1175, 1178, 1199, 1206, 1244, 1268, 1325, 1342, 1356, 1362, 1373, 1405, 1440, 1454, 1520, 1540, 1562, 1635, 1669, 3085, 3122, 3146, 3203, 3206, 3217, 3220, 3574
Zero-point energy: 445.7 kJ/mol
Entropy at 298.15 K (vibrations below 60 cm^-1 counted as 60): 504.1 J/(mol K)
Rotational constants (GHz): 1.194, 0.211, 0.205